**Computed reaction energies (isolated molecules, 298.15 K, ±0.7 kcal/mol)**

reaction	ΔH (kcal/mol)
CC(=N)OC(C(C)Cl)S(C)(=O)=O → C=CC(OC(C)=N)S(C)(=O)=O + Cl	16.4
CC(=N)OC(CCCl)S(C)(=O)=O → C=CC(OC(C)=N)S(C)(=O)=O + Cl	16.2
CCC(OC(C)=N)S(C)(=O)=O → C=CC(OC(C)=N)S(C)(=O)=O + [H][H]	32.1
CC(=N)OC(CCO)S(C)(=O)=O → C=CC(OC(C)=N)S(C)(=O)=O + O	11.4
Cc1cc(C(=O)OCC#N)ccc1Cl + Cl → Cc1cccc(C(=O)OCC#N)c1 + ClCl	29.9
Cc1cc(C(=O)OCC#N)ccc1[N+](=O)[O-] + O → Cc1cccc(C(=O)OCC#N)c1 + O[N+](=O)[O-]	26.7
N#CCOC(=O)c1cccc(CCl)c1 + Cl → Cc1cccc(C(=O)OCC#N)c1 + ClCl	26.5
Cc1cccc(C(=O)O)c1 + N#CCO → Cc1cccc(C(=O)OCC#N)c1 + O	-2.6
O=[N+]([O-])c1nncc2c3c(nnc12)CCC3 + O → c1nncc2c3c(nnc12)CCC3 + O[N+](=O)[O-]	21.1
Clc1nncc2nnc3c(c12)CCC3 + Cl → c1nncc2c3c(nnc12)CCC3 + ClCl	28.9
Clc1nncc2c3c(nnc12)CCC3 + Cl → c1nncc2c3c(nnc12)CCC3 + ClCl	27.3
ClC1Cc2nnc3cnncc3c2C1 + Cl → c1nncc2c3c(nnc12)CCC3 + ClCl	29.4
C#Cc1cc(CCBr)[nH]n1 → C#Cc1cc(C=C)[nH]n1 + Br	15.0
C#Cc1cc(C(Br)CBr)[nH]n1 → C#Cc1cc(C=C)[nH]n1 + BrBr	24.5
C#Cc1cc(C(C)Br)[nH]n1 → C#Cc1cc(C=C)[nH]n1 + Br	15.4
CC1([N+](=O)[O-])CS1 + CCO → O=[N+]([O-])C1(CCO)CS1 + C	-3.5
O=[N+]([O-])C1(CCO)CS1=O + O → O=[N+]([O-])C1(CCO)CS1 + OO	50.4
CCC1([N+](=O)[O-])CS1 + CO → O=[N+]([O-])C1(CCO)CS1 + C	-6.1
NC1(CCO)CS1 + 2 O → O=[N+]([O-])C1(CCO)CS1 + 3 [H][H]	111.3
CC(C)(CCl)CC#CCC(=O)O + Cl → CC(C)(C)CC#CCC(=O)O + ClCl	28.5
CC#CCC(=O)O + CC(C)(C)C → CC(C)(C)CC#CCC(=O)O + C	-3.5
CCC#CCC(C)(C)C + O=CO → CC(C)(C)CC#CCC(=O)O + C	-7.6
CC#CCC(C)(C)C + O=C=O → CC(C)(C)CC#CCC(=O)O	9.2
CCC(C)C=CS → SC=CC1CCC1 + [H][H]	35.1
OC(CS)C1CCC1 → SC=CC1CCC1 + O	11.5
OC(S)CC1CCC1 → SC=CC1CCC1 + O	10.7
SC=CC1(Cl)CCC1 + Cl → SC=CC1CCC1 + ClCl	31.3